Star of single atoms of C, H, N and O, C5H3N11O2, calculated:

Start (Å):
N 0.07 4.33 0.09
N -0.38 3.15 -0.03
H -0.81 1.88 0.06
C -1.15 0.80 0.03
N -1.50 -0.42 0.04
N -1.86 -1.62 -0.08
O -2.17 -2.84 0.03
C -1.06 -2.46 -0.11
N -0.12 -1.73 0.02
N 0.79 -1.03 0.02
N 1.93 -0.24 0.04
O 2.94 0.39 -0.03
N 3.86 1.14 -0.04
C 1.79 1.36 0.02
C 0.61 1.41 -0.01
N -1.94 1.37 0.02
N -3.03 1.24 -0.01
C -2.91 0.47 -0.02
H 1.16 -2.42 0.03
N 2.05 -3.12 0.00
H 1.93 -1.58 0.09

Relaxed: C5HN7O, H2N, N2 (nitrogen) and NO
Energy released: 92.2 eV, ±2%

Heated to 2200 K, 1.5 ps at each temperature: C5HN5O, H2N, 2 N2 (nitrogen) and NO

Table of single atoms of O, O22:

Start (Å):
O -2.66 -1.86 0.04
O -1.40 -1.76 0.02
O -0.13 -1.79 -0.12
O 1.20 -1.74 -0.02
O 2.61 -1.79 -0.10
O 2.67 -0.83 -0.04
O 2.81 0.59 0.02
O 2.63 1.80 -0.03
O 1.39 1.79 0.02
O -0.03 1.77 0.01
O -1.21 1.83 -0.06
O -2.53 1.90 0.00
O -2.69 0.75 0.04
O -2.68 -0.56 0.01
O -2.69 -1.95 -1.38
O -2.72 -1.87 -2.73
O -2.80 1.79 -1.43
O -2.69 1.75 -2.64
O 2.78 -1.77 -1.36
O 2.74 -1.79 -2.68
O 2.70 1.82 -1.36
O 2.73 1.90 -2.71

Relaxed: 2 O3 and 8 O2 (oxygen)
Energy released: 73.4 eV, ±2%

Heated to 2200 K, 1.5 ps at each temperature: O3, 9 O2 (oxygen) and O